Computed molecules in contact (gas phase, best geometry found, against the relaxed molecules far apart, from a machine-learned potential, ±0.1 kcal/mol)

pair,interaction energy (kcal/mol),closest contact
CF with CC(C)C,-1.4,F···H 2.61 Å
NC(=O)C#[N+][O-] with CC,-2.5,H···H 2.22 Å
COCCCBr with CBr,-3.9,O···H 2.42 Å
ClC(Cl)Cl with CP,-4.2,H···P 2.83 Å
NCC1CCC1 with CBr,-4.2,H···H 2.48 Å
N#C/C=C/C[SiH3] with CN,-4.7,H···H 2.59 Å
CC[Si](C)(C)C with O=c1cccc[nH]1,-4.7,H···H 2.59 Å
O=C=CB(O)O with CF,-5.0,H···F 1.88 Å
C#CC/C=C/O with CN,-8.8,H···N 1.82 Å
CCSC with O=c1cccc[nH]1,-9.6,S···H 2.32 Å
F with c1ccncc1,-12.8,H···N 1.67 Å
C[NH3+] with C=O,-18.7,H···O 1.73 Å

19
CF and CC(C)C, interaction energy -1.4 kcal/mol
C -1.67 -1.06 -2.73
F -1.75 -1.75 -1.53
H -2.60 -1.20 -3.27
H -1.52 -0.01 -2.51
H -0.84 -1.46 -3.30
C -0.76 0.86 0.75
C 0.47 0.06 1.16
C 1.37 0.88 2.08
C 1.24 -0.41 -0.07
H -0.46 1.75 0.20
H -1.33 1.19 1.62
H -1.41 0.27 0.11
H 0.13 -0.83 1.71
H 1.72 1.77 1.56
H 2.24 0.31 2.39
H 0.83 1.20 2.97
H 0.61 -1.02 -0.71
H 1.59 0.45 -0.64
H 2.12 -1.00 0.21

16
NC(=O)C#[N+][O-] and CC, interaction energy -2.5 kcal/mol
N 1.65 1.16 0.90
C 2.18 0.91 -0.32
O 3.17 1.43 -0.77
C 1.42 -0.09 -1.09
N 1.03 -0.68 -2.02
O 0.56 -1.33 -2.91
H 2.11 1.83 1.48
H 0.83 0.68 1.21
C -1.90 -0.14 -0.18
C -1.34 -0.83 1.05
H -2.93 0.16 -0.02
H -1.34 0.77 -0.42
H -1.86 -0.79 -1.05
H -0.32 -1.19 0.88
H -1.94 -1.70 1.32
H -1.33 -0.17 1.92

20
COCCCBr and CBr, interaction energy -3.9 kcal/mol
C -0.58 -2.15 -0.00
O -0.89 -0.79 0.21
C -1.14 -0.12 -1.01
C -1.52 1.31 -0.70
C -0.45 2.07 0.06
Br 1.17 2.31 -1.01
H -0.39 -2.60 0.97
H 0.32 -2.26 -0.62
H -1.41 -2.67 -0.48
H -1.96 -0.62 -1.54
H -0.24 -0.16 -1.64
H -1.75 1.82 -1.63
H -2.42 1.31 -0.08
H -0.77 3.08 0.31
H -0.14 1.55 0.95
C 2.35 -0.32 1.38
Br 3.23 -1.35 -0.00
H 2.67 0.71 1.27
H 2.64 -0.73 2.33
H 1.28 -0.41 1.22